Calculated conformers (gas phase, atoms numbered as in the SMILES, hydrogens last, machine-learned potential, ±0.1 kcal/mol)

**C1CN[C@@H]2NCCC[C@H]2OC1**

| conformer | shape | relative energy (kcal/mol) |
| --- | --- | --- |
| 1 | N3 on C4 equatorial; O10 on C9 equatorial | 0.00 |
| 2 | N3 on C4 equatorial; O10 on C9 equatorial | 2.30 |
| 3 | N3 on C4 equatorial; O10 on C9 equatorial | 4.35 |
| 4 | N3 on C4 equatorial; O10 on C9 equatorial | 4.62 |
| 5 | N3 on C4 equatorial; O10 on C9 equatorial | 4.69 |

**C1CN[C@@H]2NCNC[C@@H]2C1**

| conformer | shape | relative energy (kcal/mol) |
| --- | --- | --- |
| 1 | N5 on C4 equatorial; C8 on C9 axial; N3 on C4 axial; C10 on C9 equatorial | 0.00 |
| 2 | differs in other angles | 1.35 |
| 3 | differs in other angles | 1.78 |
| 4 | differs in other angles | 4.50 |
| 5 | differs in other angles | 5.48 |

**C1CN[C@@H]2NCNC[C@H]2C1**

| conformer | shape | relative energy (kcal/mol) |
| --- | --- | --- |
| 1 | N5 on C4 equatorial; C8 on C9 equatorial; N3 on C4 equatorial; C10 on C9 equatorial | 0.00 |
| 2 | N5 on C4 equatorial; C8 on C9 equatorial; N3 on C4 equatorial; C10 on C9 equatorial | 2.84 |
| 3 | N5 on C4 equatorial; C8 on C9 equatorial; N3 on C4 equatorial; C10 on C9 equatorial | 3.91 |
| 4 | differs in other angles | 6.11 |
| 5 | differs in other angles | 7.00 |

**C1CN[C@@H]2NCO[C@@H]3CCNC[C@]23C1**

| conformer | shape | relative energy (kcal/mol) |
| --- | --- | --- |
| 1 | N5 on C4 equatorial; C12 on C13 axial; C8 on C13 equatorial; N3 on C4 equatorial; C9 on C8 equatorial; C12 on C13 axial; C14 on C13 equatorial; O7 on C8 axial; C14 on C13 axial; C4 on C13 equatorial | 0.00 |
| 2 | differs in other angles | 6.88 |